Calculated geometry (gas phase, Å, at the energy minimum)

CCO[C@@H](F)[C@](C)(OC(F)(F)F)c1nsnc1C(C)=O, C10H12F4N2O3S

Rotational constants (GHz): 0.377, 0.268, 0.232

32
CCO[C@@H](F)[C@](C)(OC(F)(F)F)c1nsnc1C(C)=O
C -2.7995 -0.2292 -0.0807
C 2.1017 -1.8294 -1.6744
C 0.8615 1.1331 -0.0876
H 1.8941 1.1834 -2.5869
N 1.0013 2.4011 -0.4151
H -3.3664 -0.5249 -0.9640
F -1.1797 -0.8729 -2.3387
H -4.4954 0.4143 1.0527
C 0.6946 0.0941 -1.1784
H 1.2335 -1.3983 3.8843
C 0.9538 0.9131 1.3277
H -3.7154 1.7005 0.1253
C 0.7890 -0.3652 2.0882
S 1.2164 3.2481 0.9532
C 1.4616 -0.4417 3.4263
N 1.1680 2.0245 2.0147
F 2.8912 -1.3637 -2.6468
C -3.5358 0.8101 0.7243
H 0.1524 1.4566 -2.7158
O 0.1207 -1.2681 1.6334
H -0.6578 -1.4959 -0.5202
H 1.1292 0.3799 4.0579
C -0.7092 -0.5610 -1.0736
F 1.0808 -2.4500 -2.2654
H 2.5384 -0.3301 3.3002
O 1.7142 -0.8765 -0.8139
O -1.5534 0.3430 -0.4897
H -2.9572 1.0916 1.6022
H 0.8398 -0.0493 -3.3206
F 2.7971 -2.7237 -0.9898
C 0.9200 0.7059 -2.5466
H -2.5897 -1.1196 0.5179

CCO[C@@H](N(c1nnn[nH]1)[C@@H](N)CO[C@@H]1CCCNC1)C(F)(F)F, C12H22F3N7O2

Rotational constants (GHz): 0.366, 0.190, 0.164

46
CCO[C@@H](N(c1nnn[nH]1)[C@@H](N)CO[C@@H]1CCCNC1)C(F)(F)F
H 0.5031 -3.8596 1.4928
N 1.7992 1.6848 2.4835
O -1.3665 1.7927 -1.6237
N 2.8542 1.1298 2.0034
N 0.8462 1.4387 -0.8446
C -0.3365 -2.3292 0.2830
C 1.0725 -1.0186 -1.1217
H 2.6215 1.3557 -2.8109
H -0.4255 -2.8080 3.5683
C 1.1730 0.3673 -1.7670
F 0.5228 2.7580 -3.3806
N 0.8595 1.8984 1.5187
C -1.3064 -1.2700 2.3420
C 0.7958 -2.8571 1.1659
O -0.0465 -1.0487 -0.2830
H 3.3199 0.6620 0.0191
N 2.6243 0.9773 0.6773
H 0.1154 -1.1824 3.9718
H -1.0532 -0.2550 2.0292
H 1.7187 -2.9768 0.5986
C 1.3995 1.4496 0.4040
H 2.8098 -0.2600 -2.8212
N 2.5515 0.5255 -2.2345
H 0.4272 0.4388 -2.5578
C -3.3183 0.5112 -1.2122
H -2.6263 2.1933 -0.0441
C 0.2509 3.3667 -2.2178
H -2.8932 -0.3531 -1.7195
H -2.3775 -1.7080 0.4982
H -1.6402 0.7243 0.1215
H -0.3789 2.9614 -0.2348
N 1.0650 -2.0565 2.3464
C -1.5914 -2.1397 1.1188
H 1.9948 -1.2245 -0.5707
H -3.8683 1.1075 -1.9377
C -2.2246 1.3257 -0.5738
H 1.4574 -1.1605 2.0820
C -0.2082 2.3790 -1.1439
H 0.9892 -1.7686 -1.9193
H -0.5188 -3.0379 -0.5359
C -0.1396 -1.8407 3.1430
F -0.6726 4.2921 -2.4473
H -2.1965 -1.2055 2.9705
H -1.9350 -3.1263 1.4411
H -4.0142 0.1608 -0.4512
F 1.3669 3.9863 -1.8260

CCO[C@@](N)(CO)Cc1nsc(O)n1, C7H13N3O3S

Rotational constants (GHz): 1.077, 0.390, 0.341

27
CCO[C@@](N)(CO)Cc1nsc(O)n1
O 2.8810 3.4384 0.3757
C -0.3813 -2.5230 0.1928
H -1.4021 0.0660 -1.3125
H 0.7144 -1.4883 2.2609
H -1.0360 -2.5378 -0.6837
H 3.3300 2.9488 1.0750
C -2.5270 1.2725 0.0548
N 0.7388 1.4576 -1.9328
O -1.0929 -2.8631 1.3651
S 1.2343 3.0226 -1.6831
H -2.9051 1.2257 1.0744
H 0.3961 -3.2716 0.0587
H -2.4985 -0.8561 -0.2726
N 1.1907 -1.1874 1.4212
N 2.1186 1.2820 -0.0790
C -1.8082 -0.0061 -0.3023
O -0.7626 -0.1844 0.6510
H -1.8457 2.1179 -0.0239
H 1.5885 -0.2697 1.5721
C 0.2624 -1.1482 0.3345
C 1.2906 0.7041 -1.0123
C 0.9961 -0.7589 -0.9579
H -1.6213 -2.0927 1.5961
C 2.1751 2.5558 -0.3268
H 0.4043 -1.0137 -1.8346
H 1.9253 -1.3261 -0.9895
H -3.3655 1.4356 -0.6210

CCO[C@@H](N)[C@@H]1CCC[C@H](Cl)CC1, C10H20ClNO

Rotational constants (GHz): 1.426, 0.291, 0.280

33
CCO[C@@H](N)[C@@H]1CCC[C@H](Cl)CC1
H 3.1451 1.7925 -2.3007
H 2.8020 1.6636 -4.0307
C 2.3648 1.6027 -3.0349
C 0.6437 -0.5402 1.2599
C -2.5432 0.3313 0.6721
H 0.9757 -1.5303 1.5787
C 0.4993 -0.9847 -1.2077
C -2.4100 0.6017 2.1682
H 0.7523 0.0127 3.3170
H 1.7439 -2.4290 -1.9357
H -2.1844 1.6579 2.3347
C -0.2999 -0.7100 0.0618
C 0.0836 0.1973 2.4777
H -0.1972 -1.1837 -2.0307
C -1.2649 0.4581 -0.1540
H -3.3681 0.4031 2.6485
H -1.5464 0.4799 -1.2095
H 1.5302 0.0057 0.9313
H -3.2905 1.0261 0.2846
O 1.2112 0.2104 -1.5070
H -1.4856 -1.2770 2.7318
H 0.0895 1.2759 2.3088
H 1.6058 2.3762 -2.9380
Cl -1.5360 0.0510 4.6489
H -2.9518 -0.6723 0.5222
C -1.3316 -0.2072 2.8724
H -0.9012 -1.6099 0.2197
H 2.5208 -0.5374 -2.9238
C 1.7570 0.2396 -2.8096
N 1.3208 -2.1592 -1.0597
H -0.7657 1.4093 0.0418
H 0.9667 0.0396 -3.5437
H 2.0640 -1.9935 -0.3941